Calculated positions (pm), a relaxed molecule. Atoms in the order of the SMILES, hydrogens last

CO[C@H]1CC[C@@H](C#N)CC1:

atom x y z
C1 16.2 -233.9 -211.8
O2 79.6 -115.6 -169.0
C3 38.1 -72.4 -40.8
C4 140.1 29.7 6.4
C5 104.4 84.3 144.1
C6 -36.8 144.4 146.1
C7 -41.7 266.1 64.0
N8 -45.2 360.7 -2.5
C9 -139.1 41.9 95.6
C10 -101.6 -11.6 -42.2
H11 62.0 -262.1 -306.1
H12 -91.0 -220.0 -227.7
H13 30.9 -314.7 -139.3
H14 38.9 -158.5 27.9
H15 143.2 111.0 -66.5
H16 238.9 -16.2 8.1
H17 177.3 158.7 175.7
H18 106.3 3.6 217.8
H19 -62.3 174.1 247.9
H20 -141.5 -40.1 167.8
H21 -238.6 86.2 93.6
H22 -175.5 -85.5 -73.5
H23 -102.8 69.2 -115.7